Conformers, computed (gas phase, atoms numbered as in the SMILES, hydrogens last, ±0.4 kJ/mol)

OCC[C@]1(Cl)NC[C@H]2CCSC[C@@H]21

conformer: shape, energy above the lowest (kJ/mol)
1: H14-O1-C2-C3 54°; O1-C2-C3-C4 -85°; C2-C3-C4-Cl5 65°; C7 on C8 equatorial; C4 on C13 equatorial, 0.0
2: H14-O1-C2-C3 -170°; O1-C2-C3-C4 -68°; C2-C3-C4-Cl5 -180°; C7 on C8 equatorial; C4 on C13 equatorial; hydrogen bond N6-H···O1 2.15 Å, 1.7
3: H14-O1-C2-C3 -75°; O1-C2-C3-C4 -73°; C2-C3-C4-Cl5 175°; C7 on C8 equatorial; C4 on C13 equatorial; hydrogen bond N6-H···O1 2.11 Å, 2.2
4: H14-O1-C2-C3 170°; O1-C2-C3-C4 173°; C2-C3-C4-Cl5 64°; C7 on C8 equatorial; C4 on C13 equatorial, 2.7
5: H14-O1-C2-C3 170°; O1-C2-C3-C4 79°; C2-C3-C4-Cl5 174°; C7 on C8 equatorial; C4 on C13 equatorial, 6.0

OCC[C@]1(Cl)NC[C@@H]2CCSC[C@H]21

1: H14-O1-C2-C3 -176°; O1-C2-C3-C4 59°; C2-C3-C4-Cl5 58°; C7 on C8 equatorial; C4 on C13 equatorial; hydrogen bond N6-H···O1 2.19 Å, 0.0
2: H14-O1-C2-C3 -84°; O1-C2-C3-C4 38°; C2-C3-C4-Cl5 49°; C7 on C8 equatorial; C4 on C13 equatorial; hydrogen bond N6-H···O1 2.26 Å, 0.9
3: H14-O1-C2-C3 -177°; O1-C2-C3-C4 79°; C2-C3-C4-Cl5 -173°; C7 on C8 equatorial; C4 on C13 equatorial, 3.2
4: H14-O1-C2-C3 -174°; O1-C2-C3-C4 -64°; C2-C3-C4-Cl5 -173°; C7 on C8 equatorial; C4 on C13 equatorial; hydrogen bond N6-H···O1 2.17 Å, 12.9

OCC[C@]1(F)CCC[C@@H]1S

1: H11-O1-C2-C3 175°; O1-C2-C3-C4 -73°; C2-C3-C4-F5 -56°; C8-C9-S10-H23 174°, 0.0
2: H11-O1-C2-C3 50°; O1-C2-C3-C4 -74°; C2-C3-C4-F5 57°; C8-C9-S10-H23 -45°, 6.1
3: H11-O1-C2-C3 -173°; O1-C2-C3-C4 -177°; C2-C3-C4-F5 -59°; C8-C9-S10-H23 -179°, 7.7
4: H11-O1-C2-C3 -178°; O1-C2-C3-C4 72°; C2-C3-C4-F5 57°; C8-C9-S10-H23 178°, 8.7
5: H11-O1-C2-C3 69°; O1-C2-C3-C4 180°; C2-C3-C4-F5 61°; C8-C9-S10-H23 180°, 9.6

OCC[C@]1(F)CN[C@H]2CC[C@@H]2C1

1: H13-O1-C2-C3 -47°; O1-C2-C3-C4 71°; C2-C3-C4-F5 -58°; C3 on C4 equatorial; F5 on C4 axial; C9 on C8 equatorial; C10 on C11 equatorial, 0.0
2: H13-O1-C2-C3 -177°; O1-C2-C3-C4 176°; C2-C3-C4-F5 -59°; C3 on C4 equatorial; F5 on C4 axial; C9 on C8 equatorial; C10 on C11 equatorial, 5.0
3: H13-O1-C2-C3 -176°; O1-C2-C3-C4 -60°; C2-C3-C4-F5 -161°; C3 on C4 equatorial; F5 on C4 axial; C9 on C8 equatorial; C10 on C11 equatorial, 5.5
4: H13-O1-C2-C3 -48°; O1-C2-C3-C4 72°; C2-C3-C4-F5 -56°; C3 on C4 equatorial; F5 on C4 axial; C9 on C8 equatorial; C10 on C11 equatorial, 6.2
5: H13-O1-C2-C3 64°; O1-C2-C3-C4 -175°; C2-C3-C4-F5 60°; C3 on C4 equatorial; F5 on C4 axial; C9 on C8 equatorial; C10 on C11 equatorial, 6.3